Reaction enthalpies from bond strengths, calculated (gas phase, 298.15 K, bond dissociation enthalpies in kcal/mol, ±0.5 kcal/mol):

CCOS(=O)(=O)OC + OO → COS(=O)(=O)OCCO + O: ΔH -61.5 kcal/mol
  broken: C-H in CCOS(=O)(=O)OC 103.2, O-O in OO 50.1
  formed: C-O in COS(=O)(=O)OCCO 96.2, H-O in O 118.6